Calculated reaction energies (isolated molecules, 298.15 K, ±0.9 kcal/mol)

reaction: type, heat of reaction (kcal/mol), ΔG (kcal/mol)
CC(CCCc1ccccc1)OP(=O)(O)O + O[N+](=O)[O-] = CC(CCCc1ccc([N+](=O)[O-])cc1)OP(=O)(O)O + O: nitration of the aromatic ring with nitric acid, -30.9, -28.0
CC(CCCc1ccccc1)OP(=O)(O)O + C = CCC(C)OP(=O)(O)O + CCc1ccccc1: exchange of groups with methane, 4.6, 0.2